A distorted molecule, calculated positions (Å), displacements from the relaxed shape (Å), forces (kJ/mol/Å, ±0.9) and work on the way back, half of force times distance (kJ/mol). Atoms in the order of the SMILES, hydrogens last

# O=C(O)[C@H](S)C[C@@H]1CO1

{"atoms": ["O", "C", "O", "C", "S", "C", "C", "C", "O", "H", "H", "H", "H", "H", "H", "H", "H"],
 "positions": [[0.766, 1.087, 2.538], [-0.443, 0.841, 1.911], [-1.56, 1.501, 2.314], [-0.589, -0.053, 0.565], [-0.761, -1.62, 1.498], [0.539, -0.067, -0.195], [0.287, -1.153, -1.511], [0.864, -0.368, -2.672], [-0.898, -0.116, -2.368], [-1.369, 2.074, 3.075], [-1.6, 0.038, 0.178], [0.161, -1.704, 2.241], [1.42, -0.309, 0.488], [0.85, 1.154, -0.532], [0.169, -1.992, -1.456], [0.91, -1.0, -3.391], [1.03, 0.729, -2.768]],
 "displacements": [[0.146, -0.075, 0.063], [-0.011, -0.116, -0.014], [0.021, -0.049, 0.029], [0.026, -0.056, -0.208], [0.145, 0.033, 0.026], [-0.032, -0.127, -0.012], [-0.051, -0.376, -0.108], [0.143, -0.063, 0.058], [-0.252, 0.145, -0.061], [0.008, -0.027, 0.022], [-0.062, -0.208, -0.069], [-0.101, 0.01, 0.115], [-0.052, -0.046, 0.147], [0.129, 0.057, -0.043], [-0.093, -0.146, -0.211], [-0.023, 0.02, 0.123], [-0.166, 0.066, 0.059]],
 "forces": [[-658.4, -170.6, -348.1], [517.7, 270.7, 179.1], [78.3, -102.4, -71.0], [-359.3, 68.5, 705.1], [-572.6, -136.8, -365.6], [515.9, 83.8, -399.5], [274.4, 2407.5, -37.1], [-466.4, 255.1, 475.8], [407.2, -318.1, 78.2], [40.8, -41.4, -18.2], [25.2, 43.3, -42.3], [483.2, 36.8, 329.9], [-89.6, -7.4, -115.1], [-101.8, -358.2, 20.3], [-243.3, -1583.5, 87.8], [69.7, -301.6, -544.9], [79.1, -145.7, 65.3]],
 "work": [[52.6], [19.8], [-2.3], [79.9], [48.5], [11.2], [457.6], [27.6], [76.8], [-0.5], [3.8], [5.2], [6.0], [17.2], [-117.6], [37.3], [9.4]]}

Sum of the work: 732.5 kJ/mol. Energy above the relaxed shape: 775.0 kJ/mol